Proton affinities, calculated (gas phase, 298.15 K, machine-learned potential, ±2 kJ/mol):

CC(=O)Nc1ccncc1C(C)=O:

ion formed: atom | proton affinity (kJ/mol)
- CC(=O)Nc1cc[nH+]cc1C(C)=O: N | 949
- CC(=O)c1cnccc1NC(C)=[OH+]: O | 877

CC(=O)Nc1ccncc1C(C)C:

- CC(=O)Nc1cc[nH+]cc1C(C)C: N | 983
- CC(=[OH+])Nc1ccncc1C(C)C: O | 880

CC(=O)Nc1ccncc1C(F)(F)F:

- CC(=O)Nc1cc[nH+]cc1C(F)(F)F: N | 931
- CC(=[OH+])Nc1ccncc1C(F)(F)F: O | 854

CC(=O)Nc1ccncc1C1CC1:

- CC(=O)Nc1cc[nH+]cc1C1CC1: N | 980
- CC(=[OH+])Nc1ccncc1C1CC1: O | 875

CC(=O)Nc1ccncc1C=O:

- CC(=O)Nc1cc[nH+]cc1C=O: N | 937
- CC(=[OH+])Nc1ccncc1C=O: O | 862

CC(=O)Nc1ccncc1CO:

- CC(=O)Nc1cc[nH+]cc1CO: N | 966
- CC(=[OH+])Nc1ccncc1CO: O | 882

CC(=O)Nc1ccncc1Cc1ccccc1:

- CC(=O)Nc1cc[nH+]cc1Cc1ccccc1: N | 982
- CC(=[OH+])Nc1ccncc1Cc1ccccc1: O | 889

CC(=O)Nc1ccncc1N:

- CC(=O)Nc1cc[nH+]cc1N: N | 970
- CC(=O)Nc1ccncc1[NH3+]: N | 915
- CC(=[OH+])Nc1ccncc1N: O | 877

CC(=O)Nc1ccncc1N(C)C:

- CC(=O)Nc1cc[nH+]cc1N(C)C: N | 981
- CC(=O)Nc1ccncc1[NH+](C)C: N | 961

CC(=O)Nc1ccncc1O:

- CC(=O)Nc1cc[nH+]cc1O: N | 957
- CC(=[OH+])Nc1ccncc1O: O | 871

CC(=O)Nc1ccncc1OC(C)=O:

- CC(=O)Nc1cc[nH+]cc1OC(C)=O: N | 968
- CC(=O)Oc1cnccc1NC(C)=[OH+]: O | 888
- CC(=O)Nc1ccncc1OC(C)=[OH+]: O | 845

CC(=O)Nc1ccncc1S:

- CC(=O)Nc1cc[nH+]cc1S: N | 955
- CC(=[OH+])Nc1ccncc1S: O | 861